## Tautomeric equilibria, computed (isolated molecules, 298.15 K, ±1.7 kJ/mol)

tautomer A         tautomer B         ΔH (A to B) (kJ/mol)  ΔG (A to B) (kJ/mol)  B at equilibrium (%)
C=C(C=C(O)O)C1CC1  C=C(CC(=O)O)C1CC1  -83                   -86                   >99
C=CCC(C=O)C1CC1    C=CCC(=CO)C1CC1    24                    26                    <1